Electron affinities of radicals, computed (gas phase, 298.15 K, ±2 kJ/mol)

| radical | anion | electron affinity (kJ/mol) |
| --- | --- | --- |
| CS(=O)(=O)[C]1CCCC(c2ccccc2)C1 | CS(=O)(=O)[C-]1CCCC(c2ccccc2)C1 | 185.2 |
| CC(=O)N[C](O)C(=O)OCS(C)(=O)=O | CC(=O)N[C-](O)C(=O)OCS(C)(=O)=O | 188.8 |
| CC(C)COC(=O)[C](N)S(C)(=O)=O | CC(C)COC(=O)[C-](N)S(C)(=O)=O | 197.0 |
| O=C[C](Cc1ccccc1)c1cccs1 | O=C[C-](Cc1ccccc1)c1cccs1 | 203.0 |
| [CH2]S(=O)(=O)C1CCCC(c2ccccc2)C1 | [CH2-]S(=O)(=O)C1CCCC(c2ccccc2)C1 | 225.1 |
| CC(=O)NC(O)C(=O)O[CH]S(C)(=O)=O | CC(=O)NC(O)C(=O)O[CH-]S(C)(=O)=O | 246.4 |
| [CH2]S(=O)(=O)C(N)C(=O)OCC(C)C | [CH2-]S(=O)(=O)C(N)C(=O)OCC(C)C | 256.0 |
| [CH2]C(=O)NC(O)C(=O)OCS(C)(=O)=O | [CH2-]C(=O)NC(O)C(=O)OCS(C)(=O)=O | 258.8 |
| [CH2]S(=O)(=O)COC(=O)C(O)NC(C)=O | [CH2-]S(=O)(=O)COC(=O)C(O)NC(C)=O | 281.4 |
| CN(C)COC(=O)[N]C[N+](=O)[O-] | CN(C)COC(=O)[N-]C[N+](=O)[O-] | 339.2 |
| CC(=O)NC([O])C(=O)OCS(C)(=O)=O | CC(=O)NC([O-])C(=O)OCS(C)(=O)=O | 342.2 |
| CC(=O)[N]C(O)C(=O)OCS(C)(=O)=O | CC(=O)[N-]C(O)C(=O)OCS(C)(=O)=O | 370.7 |